Computed geometry (gas phase, Å, at the energy minimum):

C[C@H]1CCC[C@H]2CCC[C@@H]3COCC[C@]231, C14H24O

Rotational constants (GHz): 0.839, 0.587, 0.499

39
C[C@H]1CCC[C@H]2CCC[C@@H]3COCC[C@]231 C14H24O
H -2.756 1.001 1.920
C 0.655 -2.580 -0.672
H 1.709 -2.279 -0.698
H 0.606 -3.588 -0.261
H 1.309 -1.064 -2.614
H -1.844 1.963 -1.385
C -0.411 2.740 0.002
H -0.130 -1.281 2.377
H 2.235 -0.866 2.659
H 0.663 2.131 -1.745
O 0.173 -2.666 -1.995
H -2.439 -0.039 -0.233
H 0.941 1.075 1.901
H -1.655 -0.772 -1.993
C -0.147 -1.637 0.232
C 1.830 -0.862 1.646
C -0.327 -0.219 -0.381
C -1.589 0.501 0.196
C 0.789 2.077 -0.662
H 2.587 -1.322 1.008
C 1.584 0.565 1.182
C -1.829 0.467 1.708
H -1.040 0.941 2.288
H 1.720 0.173 -0.887
H -0.059 -1.520 -3.637
H 0.736 -2.709 1.872
C 0.263 -1.395 -2.605
H -1.148 -2.074 0.323
C -0.631 -0.403 -1.891
C -1.676 1.950 -0.306
H -0.260 2.801 1.082
H 1.705 2.626 -0.433
H -1.955 -0.550 2.073
H 2.525 1.119 1.164
C 0.535 -1.667 1.609
C 0.972 0.619 -0.221
H -2.547 2.428 0.148
H -0.513 3.766 -0.354
H -0.584 0.553 -2.413

C[C@H]1CCC[C@H]2CCC[C@@H]3COCC[C@@]231, C14H24O

Rotational constants (GHz): 0.750, 0.643, 0.471

39
C[C@H]1CCC[C@H]2CCC[C@@H]3COCC[C@@]231 C14H24O
C 2.314 -0.811 -0.540
C -0.169 -0.550 -1.472
H -2.345 2.582 0.604
C -0.759 -1.369 0.720
H -2.879 0.917 0.687
C 2.224 -0.249 -1.976
H -2.399 1.620 -0.857
H 0.996 1.154 3.562
C 1.650 -0.033 1.857
H 1.271 -0.962 2.289
H 0.244 -1.565 -1.491
H 2.721 -0.001 2.067
H -1.128 0.668 2.528
H -0.084 -2.224 0.621
H -2.249 0.030 -1.903
H -0.820 2.365 2.294
C 0.803 0.265 -2.310
H 3.343 -0.744 -0.184
C 0.968 1.189 2.472
H -0.910 -1.212 1.788
H -2.441 -2.702 0.532
H 2.505 -1.024 -2.692
C -2.113 -1.751 0.116
C -0.477 1.370 2.002
C -0.711 1.210 0.486
H -1.529 -1.118 -3.034
H 1.542 2.071 2.172
C -2.168 1.583 0.203
H 0.601 0.140 -3.376
C 1.407 0.018 0.358
C -0.109 -0.158 0.022
O -2.095 -1.942 -1.289
H -0.112 1.977 -0.018
H 0.711 1.332 -2.096
H 2.047 -1.870 -0.511
H 2.947 0.561 -2.089
H -2.868 -1.003 0.370
C -1.570 -0.819 -1.987
H 1.644 1.052 0.075

C[C@H]1CCC[C@H]2CCCC[C@@H]21, C11H20

Rotational constants (GHz): 1.617, 0.947, 0.637

31
C[C@H]1CCC[C@H]2CCCC[C@@H]21 C11H20
C 1.053 -0.817 2.550
H -2.196 0.971 0.677
H -0.860 -1.041 -0.161
C -1.224 2.183 -0.809
H -1.065 -0.522 2.334
H -1.023 1.537 -2.862
H 2.063 -2.523 1.686
H 0.825 1.291 0.793
H 0.964 -1.256 3.545
H 1.961 -0.208 2.550
C -1.283 1.570 0.583
H -0.225 0.873 2.991
H -0.654 -1.569 -2.631
H 0.129 -0.407 -3.700
H 1.317 -2.122 -0.640
H -2.111 2.791 -0.996
C 1.248 -1.317 0.092
C 0.048 -0.421 -0.215
C -1.097 1.095 -1.866
H 0.313 -2.572 1.561
H -0.361 2.851 -0.872
C -0.148 0.071 2.253
H -1.338 2.349 1.346
H 1.106 -1.449 -2.675
H -2.004 0.479 -1.862
H 2.162 -0.719 -0.006
H 1.011 0.805 -1.674
C 0.107 0.186 -1.623
C -0.082 0.673 0.853
C 0.184 -0.873 -2.716
C 1.181 -1.909 1.496

C[C@H]1CCC[C@@H]2CCCC[C@@H]21, C11H20

Rotational constants (GHz): 1.473, 1.087, 0.744

31
C[C@H]1CCC[C@@H]2CCCC[C@@H]21 C11H20
H -2.692 0.851 -0.021
C -2.140 0.178 0.645
H 1.469 2.257 0.014
C 0.040 -0.681 -1.137
C 2.380 0.322 0.355
H -1.668 -1.916 0.754
H -1.335 -2.251 -1.683
H 0.983 -2.597 -0.883
H -0.210 0.087 1.547
H 1.841 1.357 -1.439
H 0.177 2.516 1.723
C -2.133 -1.223 0.048
H -1.924 -0.627 -1.997
H 3.391 0.731 0.375
H -1.432 2.136 2.328
C -0.730 0.737 0.836
H 0.460 -0.570 -2.144
H 2.817 -1.001 -1.277
H -2.666 0.181 1.602
C -1.375 -1.238 -1.275
H -0.543 1.379 -1.177
C 2.385 -1.068 -0.273
H 2.051 0.251 1.395
H -3.155 -1.574 -0.104
C -0.803 2.136 1.437
H -1.239 2.834 0.720
H 0.585 -1.811 0.630
H 3.019 -1.745 0.301
C 0.970 -1.629 -0.376
C 0.024 0.722 -0.504
C 1.456 1.257 -0.420

C[C@H]1CCC[C@@H]2CCCO[C@H]21, C10H18O

Rotational constants (GHz): 1.793, 0.955, 0.717

29
C[C@H]1CCC[C@@H]2CCCO[C@H]21 C10H18O
H 3.771 -0.653 0.282
H 0.084 -1.431 0.249
C 2.457 0.312 -1.114
H -0.561 -0.848 2.578
C 1.785 -0.493 1.144
H 1.908 -1.269 1.902
O 1.104 0.286 -1.532
H -2.392 -1.009 0.912
H -2.751 0.263 2.061
C -1.198 0.673 -1.030
H -0.357 0.858 2.212
H -3.187 1.024 -0.277
H -1.201 1.517 -1.724
H 0.484 1.559 -0.045
C 2.728 -0.719 -0.032
H 2.025 0.463 1.623
C -2.169 0.986 0.114
H -1.620 -1.464 -1.193
H 2.569 -1.716 -0.448
C -1.607 -0.569 -1.815
C 0.340 -0.449 0.661
H -1.944 1.981 0.509
C -0.641 -0.108 1.778
H 3.052 0.122 -2.004
H -0.917 -0.745 -2.637
H -2.608 -0.437 -2.224
H 2.704 1.315 -0.740
C 0.214 0.574 -0.465
C -2.072 -0.023 1.256

C[C@H]1CCC[C@H]2CCNC[C@H]2C1, C11H21N

Rotational constants (GHz): 1.681, 0.641, 0.520

33
C[C@H]1CCC[C@H]2CCNC[C@H]2C1 C11H21N
C 0.667 -0.797 0.364
H -0.653 3.371 0.328
H -1.006 -2.525 -1.887
C -1.373 0.164 -0.855
H -1.239 -2.674 1.148
C -0.344 2.401 -0.070
H -1.182 -3.989 -0.933
H 1.097 -1.242 -1.697
H 0.195 2.612 -1.000
C 1.688 2.819 1.304
H -1.234 -0.305 1.212
C 0.656 1.769 0.903
H -2.161 2.143 -1.156
H -0.686 0.153 -1.706
H -2.511 -2.122 0.066
H 1.214 3.692 1.752
H 1.557 0.801 -0.774
H -2.244 1.572 0.495
H 0.126 1.450 1.807
C 1.368 0.563 0.279
C -1.602 1.601 -0.391
C 1.247 -1.713 -0.720
N 0.671 -3.048 -0.793
H 2.327 -1.804 -0.582
H 2.246 3.154 0.428
H 0.902 -3.558 0.053
H 2.355 0.454 0.736
C -0.782 -2.975 -0.916
H 2.405 2.415 2.020
C -0.865 -0.739 0.278
C -1.427 -2.162 0.199
H 0.909 -1.248 1.335
H -2.321 -0.231 -1.227